Conformers, computed (isolated molecules, atoms numbered as in the SMILES, hydrogens last, ±0.4 kJ/mol):

C=CO[C@H](C)/C=C/C(N)=O:

conformer: shape, energy above the lowest (kJ/mol)
1: C1-C2-O3-C4 -7°; C2-O3-C4-C5 -158°; O3-C4-C6-C7 7°; C6-C7-C8-N9 -179°; C7-C8-N9-H20 -180°, 0.0
2: C1-C2-O3-C4 0°; C2-O3-C4-C5 -80°; O3-C4-C6-C7 1°; C6-C7-C8-N9 -180°; C7-C8-N9-H20 -179°, 2.2
3: C1-C2-O3-C4 -172°; C2-O3-C4-C5 -162°; O3-C4-C6-C7 6°; C6-C7-C8-N9 -180°; C7-C8-N9-H20 1°, 3.0
4: C1-C2-O3-C4 -1°; C2-O3-C4-C5 -164°; O3-C4-C6-C7 -136°; C6-C7-C8-N9 -176°; C7-C8-N9-H20 174°, 4.5
5: C1-C2-O3-C4 -1°; C2-O3-C4-C5 -165°; O3-C4-C6-C7 -137°; C6-C7-C8-N9 -21°; C7-C8-N9-H20 -23°, 6.6

C1CC[C@H]2O[C@H]3N[C@H]3[C@H]2NC1:

1: differs in other angles, 0.0
2: differs in other angles, 5.8
3: differs in other angles, 18.8
4: differs in other angles, 21.3
5: differs in other angles, 23.5

C1CC[C@H]2O[C@H]3N[C@H]3[C@@H]2NC1:

1: differs in other angles, 0.0
2: differs in other angles, 2.5
3: differs in other angles, 4.9

CS/C=C/C(=O)OCc1cccs1:

1: C1-S2-C3-C4 177°; C3-C4-C5-O6 -1°; C4-C5-O7-C8 -177°; C5-O7-C8-C9 82°; O7-C8-C9-C10 -96°, 0.0
2: C1-S2-C3-C4 -173°; C3-C4-C5-O6 2°; C4-C5-O7-C8 -178°; C5-O7-C8-C9 84°; O7-C8-C9-C10 -91°, 0.1
3: C1-S2-C3-C4 171°; C3-C4-C5-O6 173°; C4-C5-O7-C8 175°; C5-O7-C8-C9 -83°; O7-C8-C9-C10 89°, 3.0
4: C1-S2-C3-C4 -180°; C3-C4-C5-O6 0°; C4-C5-O7-C8 179°; C5-O7-C8-C9 179°; O7-C8-C9-C10 -113°, 3.1

CS/C=C\C(=O)OCc1cccs1:

1: C1-S2-C3-C4 -179°; C3-C4-C5-O6 -1°; C4-C5-O7-C8 -177°; C5-O7-C8-C9 82°; O7-C8-C9-C10 -94°, 0.0
2: C1-S2-C3-C4 -180°; C3-C4-C5-O6 0°; C4-C5-O7-C8 180°; C5-O7-C8-C9 -180°; O7-C8-C9-C10 -107°, 3.4
3: C1-S2-C3-C4 -180°; C3-C4-C5-O6 180°; C4-C5-O7-C8 179°; C5-O7-C8-C9 -179°; O7-C8-C9-C10 -111°, 7.6
4: C1-S2-C3-C4 -180°; C3-C4-C5-O6 179°; C4-C5-O7-C8 178°; C5-O7-C8-C9 -179°; O7-C8-C9-C10 43°, 11.4

C=CCC(=O)/N=C/S(C)(=O)=O:

1: C1-C2-C3-C4 -107°; C2-C3-C4-O5 -99°; C3-C4-N6-C7 -97°; N6-C7-S8-C9 9°, 0.0
2: C1-C2-C3-C4 -128°; C2-C3-C4-O5 -10°; C3-C4-N6-C7 -132°; N6-C7-S8-C9 5°, 0.7
3: C1-C2-C3-C4 -126°; C2-C3-C4-O5 -12°; C3-C4-N6-C7 -126°; N6-C7-S8-C9 8°, 0.7